## Reaction thermochemistry (computed, gas phase, 298.15 K, machine-learned potential, ±0.6 kcal/mol)

reaction	heat of reaction (kcal/mol)	ΔG (kcal/mol)	log10 K
OCc1ccc(Br)[nH]1 = O=Cc1ccc(Br)[nH]1 + [H][H]	11.4	3.3	-2.4
C=O + Cc1ccc(Br)[nH]1 = O=Cc1ccc(Br)[nH]1 + C	-15.8	-13.9	10.2
ON=Cc1ccc(Br)[nH]1 + O = O=Cc1ccc(Br)[nH]1 + NO	12.4	10.8	-7.9
O=Cc1cc([N+](=O)[O-])c(Br)[nH]1 + O = O=Cc1ccc(Br)[nH]1 + O[N+](=O)[O-]	25.6	24.2	-17.7